Tautomers (calculated, isolated molecules, 298.15 K, from a machine-learned potential, ±2 kJ/mol):

tautomer A: tautomer B | ΔH (A to B) (kJ/mol) | ΔG (A to B) (kJ/mol) | B at equilibrium (%)
- O=CCCCCC(F)(F)F: OC=CCCCC(F)(F)F | 33.5 | 37.2 | <1
- C#CC=CNC(C)C=C: C#CCC=NC(C)C=C | 11.1 | 10.0 | 2
- CN(C)c1cccc(NC(=O)CS)c1: CN(C)c1cccc(N=C(O)CS)c1 | 50.3 | 51.4 | <1
- CN(C)c1cccc(NC(=O)CS)c1: CN(C)c1cccc(NC(O)=CS)c1 | 81.8 | 82.1 | <1
- CN(C)c1cccc(NC(=O)CS)c1: CN(C)c1cccc(NC(O)C=S)c1 | 118.4 | 119.7 | <1
- C#Cc1coc(CC)n1: C#CC1=COC(=CC)N1 | 101.8 | 99.9 | <1
- COC(=O)CCCS: COC(O)=CCCS | 107.2 | 105.2 | <1
- CC(C)(C)c1c[nH]c(C(F)(F)F)n1: CC(C)(C)c1cnc(C(F)(F)F)[nH]1 | 4.8 | 4.7 | 13
- O=C(O)CNC(=O)c1cccc(S)c1: OC(O)=CN=C(O)C1=CC(=S)C=CC1 | 214.7 | 217.6 | <1
- O=C(O)CNC(=O)c1cccc(S)c1: O=C(O)C=NC(=O)C1C=C(S)C=CC1 | 185.3 | 186.2 | <1
- O=C(O)CNC(=O)c1cccc(S)c1: O=C(O)C=NC(O)=C1C=CC=C(S)C1 | 195.0 | 195.8 | <1
- O=C(O)CNC(=O)c1cccc(S)c1: O=C(O)CNC(=O)C1=CC=CC(=S)C1 | 102.7 | 102.6 | <1
- CC(=O)NCCc1cccc([N+](=O)[O-])c1: CC(O)=NCCc1cccc([N+](=O)[O-])c1 | 51.7 | 52.1 | <1
- CC(=O)NCCc1cccc([N+](=O)[O-])c1: C=C(O)NCCc1cccc([N+](=O)[O-])c1 | 107.0 | 109.0 | <1
- COCNC(=O)CON=O: COCN=C(O)CON=O | 57.4 | 59.8 | <1
- COCNC(=O)CON=O: COCNC(O)=CON=O | 101.5 | 99.9 | <1
- CSCC(=O)C=C(O)C(C)=O: C=C(O)C(=O)C=C(O)CSC | 27.9 | 31.3 | <1
- CSCC(=O)C=C(O)C(C)=O: CSC=C(O)CC(=O)C(C)=O | 44.3 | 40.3 | <1
- CSCC(=O)C=C(O)C(C)=O: CSC=C(O)C=C(O)C(C)=O | 38.4 | 37.1 | <1
- CSCC(=O)C=C(O)C(C)=O: C=C(O)C(=O)CC(=O)CSC | 40.8 | 42.3 | <1
- NC(=O)CSC[N+](=O)[O-]: NC(O)=CSC[N+](=O)[O-] | 70.8 | 69.8 | <1
- NC(=O)CSC[N+](=O)[O-]: NC(O)=CSC=[N+]([O-])O | 121.5 | 120.5 | <1
- NC(=O)CSC[N+](=O)[O-]: NC(=O)CSC=[N+]([O-])O | 42.1 | 42.1 | <1
- NC(=O)CSC[N+](=O)[O-]: N=C(O)CSC=[N+]([O-])O | 93.5 | 93.8 | <1
- CC(=O)NCNC(=O)NCC(N)=O: CC(O)=NCN=C(O)NCC(=N)O | 169.0 | 173.1 | <1
- CC(=O)NCNC(=O)NCC(N)=O: C=C(O)NCNC(O)=NC=C(N)O | 269.1 | 270.9 | <1
- CC(=O)NCNC(=O)NCC(N)=O: CC(O)=NCNC(=O)NCC(=N)O | 126.6 | 123.6 | <1
- CC(=O)NCNC(=O)NCC(N)=O: CC(=O)NCNC(O)=NCC(N)=O | 57.8 | 59.2 | <1